## Computed proton affinities (gas phase, 298.15 K, machine-learned potential, ±1.8 kJ/mol)

### CC(=O)NCN=C=N

ion formed,atom,proton affinity (kJ/mol)
CC(=[OH+])NCN=C=N,O,897.4
CC(=O)NCN=C=[NH2+],N,881.9
CC(=O)NC[NH+]=C=N,N,877.4

### CN(C)CON=O

ion formed,atom,proton affinity (kJ/mol)
C[NH+](C)CON=O,N,917.8

### CCN=C=N

ion formed,atom,proton affinity (kJ/mol)
CCN=C=[NH2+],N,884.1
CC[NH+]=C=N,N,855.5